**Calculated conformers (gas phase, atoms numbered as in the SMILES, hydrogens last, machine-learned potential, ±0.4 kJ/mol)**

C=C(C)C(=O)CC(=O)CCO

conformer  shape                                                                                                                         relative energy (kJ/mol)
1          C1-C2-C4-O5 -170°; C2-C4-C6-C7 -85°; C4-C6-C7-O8 103°; C6-C7-C9-C10 171°; C7-C9-C10-O11 64°; hydrogen bond O11-H···O8 2.16 Å  0.0
2          C1-C2-C4-O5 173°; C2-C4-C6-C7 82°; C4-C6-C7-O8 -108°; C6-C7-C9-C10 -178°; C7-C9-C10-O11 62°; hydrogen bond O11-H···O8 2.21 Å  1.2
3          C1-C2-C4-O5 176°; C2-C4-C6-C7 75°; C4-C6-C7-O8 -125°; C6-C7-C9-C10 174°; C7-C9-C10-O11 64°; hydrogen bond O11-H···O8 2.17 Å   1.3
4          C1-C2-C4-O5 179°; C2-C4-C6-C7 -177°; C4-C6-C7-O8 102°; C6-C7-C9-C10 171°; C7-C9-C10-O11 64°; hydrogen bond O11-H···O8 2.14 Å  2.7
5          C1-C2-C4-O5 -167°; C2-C4-C6-C7 -93°; C4-C6-C7-O8 126°; C6-C7-C9-C10 -65°; C7-C9-C10-O11 61°; hydrogen bond O11-H···O5 2.02 Å  5.1

NCc1cc2cc3cc(O)ccc3c(B(O)O)c2cc1F

conformer  shape                                                                                                relative energy (kJ/mol)
1          H22-N1-C2-C3 -67°; N1-C2-C3-C4 103°; C8-C9-O10-H29 1°; C13-C14-B15-O16 -56°; C14-B15-O16-H32 -2°     0.0
2          H22-N1-C2-C3 68°; N1-C2-C3-C4 111°; C8-C9-O10-H29 180°; C13-C14-B15-O16 56°; C14-B15-O16-H32 -180°   0.7
3          H22-N1-C2-C3 -55°; N1-C2-C3-C4 110°; C8-C9-O10-H29 0°; C13-C14-B15-O16 128°; C14-B15-O16-H32 179°    9.0
4          H22-N1-C2-C3 -176°; N1-C2-C3-C4 -104°; C8-C9-O10-H29 1°; C13-C14-B15-O16 53°; C14-B15-O16-H32 -180°  16.5
5          H22-N1-C2-C3 176°; N1-C2-C3-C4 104°; C8-C9-O10-H29 0°; C13-C14-B15-O16 52°; C14-B15-O16-H32 -180°    16.6